## Enthalpies of isomers (calculated, isolated molecules, 298.15 K)

### C5H8N4O2 (±0.2 kcal/mol)

isomer: relative enthalpy (kcal/mol)
COc1[nH]nnc1/C(C)=N\O: 0.9
COc1[nH]nnc1/C(C)=N/O: 0.0

### C9H11N7OS (±0.3 kcal/mol)

C/C=C(/NC(=O)c1n[nH]c(NN)n1)c1ccns1: 1.4
C/C=C(\NC(=O)c1n[nH]c(NN)n1)c1ccns1: 0.0

### C11H20N2O7 (±0.3 kcal/mol)

COC(=O)[C@H]1CO[C@H]([C@@H](N)OC)[C@H]1[C@H](CO)C[N+](=O)[O-]: 3.3
COC(=O)[C@H]1CO[C@H]([C@H](N)OC)[C@@H]1[C@H](CO)C[N+](=O)[O-]: 1.9
COC(=O)[C@H]1CO[C@H]([C@H](N)OC)[C@@H]1[C@@H](CO)C[N+](=O)[O-]: 1.2
COC(=O)[C@H]1CO[C@H]([C@H](N)OC)[C@H]1[C@@H](CO)C[N+](=O)[O-]: 0.0

### C5H6OS (±0.3 kcal/mol)

C#CCOC(C)=S: 14.3
C#CCSC(C)=O: 0.1
C#CCC(=O)SC: 0.0

### C7H11BrOS (±0.2 kcal/mol)

C=C[C@H](Br)S/C=C\CCO: 0.5
C=C[C@H](Br)S/C=C/CCO: 0.0

### C9H13P (±0.5 kcal/mol)

C#CCC=C=CCP(C)C: 22.5
CC#CC=C=CCP(C)C: 16.6
C#CCC(=C)/C=C/P(C)C: 6.6
C=C(C#CC)/C=C/P(C)C: 0.9
CC#C/C=C/C=C/P(C)C: 0.0

### C11H15N3O4 (±0.8 kcal/mol)

Cc1c(C(=O)O)nnc2c1[C@H](NO)C(C)(C)OC2: 36.5
COC(=O)[C@H]1CCCC[C@@H]1OC(=O)n1ccnn1: 0.0

### C4H8BrNO3 (±0.4 kcal/mol)

COCN[C@H](Br)C(=O)O: 14.8
COCNC(=O)OCBr: 12.2
COC(=O)[C@](N)(O)CBr: 6.8
COC(=O)C[C@](N)(O)Br: 0.0